A distorted molecule: computed positions (Å) and forces (eV/Å, ±0.009); atoms in the order of the SMILES, hydrogens last

COCC/C(=N\O)c1cccs1

Energy above the relaxed shape: 1.196 eV

23
positions, forces
C 1.809 1.613 -1.949 0.008 -0.028 0.036
O 1.332 0.636 -1.052 0.011 0.064 -0.028
C 0.778 -0.467 -1.735 -0.097 -0.052 0.102
C 0.189 -1.416 -0.708 -1.571 0.218 -0.375
C -1.148 -0.832 -0.068 16.059 0.237 7.278
N -2.189 -0.829 -0.510 -12.489 -0.040 -5.439
O -2.214 -1.435 -1.776 -0.524 -0.130 -0.512
C -0.874 -0.241 1.319 -1.192 -0.268 -0.962
C 0.284 0.107 1.968 -0.044 -0.168 -0.400
C 0.045 0.680 3.244 -0.064 -0.014 0.011
C -1.287 0.754 3.538 -0.095 0.004 0.017
S -2.259 0.136 2.272 0.107 0.106 0.205
H 2.601 1.210 -2.587 0.000 0.000 -0.002
H 1.003 1.989 -2.585 -0.016 0.008 -0.014
H 2.208 2.431 -1.356 0.004 -0.003 -0.001
H 0.002 -0.134 -2.431 0.016 0.004 -0.020
H 1.557 -0.980 -2.312 0.021 -0.001 -0.010
H -0.124 -2.327 -1.217 0.171 -0.050 -0.051
H 0.955 -1.675 0.020 -0.318 0.156 0.254
H -3.143 -1.372 -2.005 -0.030 -0.036 -0.088
H 1.261 -0.011 1.528 0.030 0.017 0.000
H 0.823 1.022 3.909 -0.005 -0.010 -0.021
H -1.749 1.140 4.431 0.019 -0.011 0.015